Calculated proton affinities (isolated molecules, 298.15 K, machine-learned potential, ±0.5 kcal/mol)

O=CCCCCCCc1ccccc1:

ion formed	atom	proton affinity (kcal/mol)
[OH+]=CCCCCCCc1ccccc1	O	200.0

O=CCCCCCCl:

ion formed	atom	proton affinity (kcal/mol)
[OH+]=CCCCCCCl	O	195.8

O=CCCCCCS:

ion formed	atom	proton affinity (kcal/mol)
[OH+]=CCCCCCS	O	203.5
O=CCCCCC[SH2+]	S	202.8